Geometry, calculated (isolated molecules, Å, at the energy minimum)

30
C11H16N2S
N -0.2404 2.7235 0.0969
H 2.2694 1.0376 0.7006
C -1.4437 -2.8657 0.7043
H 0.1712 4.4535 1.1567
H -0.1533 -3.9165 -2.2378
C -1.0328 -3.7597 -0.2859
H -1.6400 -0.8347 1.3124
C -0.6797 -0.9682 -0.6097
C 2.6438 1.7131 1.4647
H 0.8554 2.9638 -1.6994
C -1.2765 -1.4992 0.5398
H -0.4227 1.0074 1.2347
H 2.2206 1.4522 2.4333
H -0.3095 0.7977 -1.8231
C -0.2933 -1.8743 -1.6024
C -0.4466 0.4648 -0.8025
H -1.2932 -5.4467 0.8086
C 0.4582 3.4028 1.1523
H 0.1608 -1.4985 -2.5105
H 3.7266 1.6284 1.5197
H -1.9207 -3.2450 1.5992
H -0.9150 2.9648 -1.8521
H 0.1737 2.9581 2.1055
C -0.0808 3.2787 -1.2271
C -0.4632 -3.2427 -1.4489
H -0.0828 4.3642 -1.1560
S 2.2807 3.4320 1.0578
N -1.2639 -5.1341 -0.1480
H -0.6390 -5.7068 -0.6912
C -0.3634 1.3496 0.2077
SMILES: CSCN(C)/C=C/c1ccc(N)cc1